Reaction enthalpies from bond strengths (calculated, isolated molecules, 298.15 K, bond dissociation enthalpies in kcal/mol, ±0.6 kcal/mol)

CN(CC(N)=O)C(=O)CC1CC1 + CCl → CC1CC1 + CN(CC(N)=O)C(=O)CCl: ΔH 2.0 kcal/mol
  broken: C-C in CN(CC(N)=O)C(=O)CC1CC1 94.7, C-Cl in CCl 83.6
  formed: C-C in CC1CC1 98.5, C-Cl in CN(CC(N)=O)C(=O)CCl 77.8